# Electron affinities of radicals, calculated (gas phase, 298.15 K, from a machine-learned potential, ±0.02 eV)

| radical | anion | electron affinity (eV) |
| --- | --- | --- |
| CN(C)C=CCC[O] | CN(C)C=CCC[O-] | 1.858 |